## Bond lengths and angles, calculated (isolated molecules, atoms numbered as in the SMILES, hydrogens last)

### C=C[C@@H]1CCC[C@H](ON=O)C1

bond: length (Å)
C1=C2: 1.332
C2-C3: 1.496
C3-C4: 1.531
C4-C5: 1.524
C5-C6: 1.526
C6-C7: 1.514
C7-O8: 1.442
O8-N9: 1.410
N9=O10: 1.174
C7-C11: 1.517
C11-C3: 1.532

angle: value (degrees)
C1-C2-C3: 124.8
C2-C3-C4: 111.3
C2-C3-C11: 110.6
C4-C3-C11: 109.9
C3-C4-C5: 111.5
C4-C5-C6: 111.2
C5-C6-C7: 110.2
C6-C7-O8: 107.3
C6-C7-C11: 112.0
O8-C7-C11: 109.9
C7-O8-N9: 109.7
O8-N9-O10: 111.1
C7-C11-C3: 111.3

### C=C[C@@H]1CCC[C@@H](OS(C)(=O)=O)C1

bond: length (Å)
C1=C2: 1.332
C2-C3: 1.496
C3-C4: 1.531
C4-C5: 1.525
C5-C6: 1.525
C6-C7: 1.515
C7-O8: 1.467
O8-S9: 1.577
S9-C10: 1.755
S9=O11: 1.427
S9=O12: 1.425
C7-C13: 1.519
C13-C3: 1.531

angle: value (degrees)
C1-C2-C3: 124.6
C2-C3-C4: 111.2
C2-C3-C13: 110.2
C4-C3-C13: 109.8
C3-C4-C5: 111.7
C4-C5-C6: 111.2
C5-C6-C7: 111.7
C6-C7-O8: 104.9
C6-C7-C13: 112.1
O8-C7-C13: 110.9
C7-O8-S9: 117.9
O8-S9-C10: 98.1
O8-S9-O11: 109.1
O8-S9-O12: 109.5

### C=C[C@@H]1CCC[C@@H](c2ccccc2)C1

bond: length (Å)
C1=C2: 1.333
C2-C3: 1.506
C3-C4: 1.534
C4-C5: 1.524
C5-C6: 1.524
C6-C7: 1.531
C7-C8: 1.508
C8:C9: 1.397
C9:C10: 1.390
C10:C11: 1.392
C11:C12: 1.389
C12:C13: 1.392
C7-C14: 1.534
C14-C3: 1.529
C13:C8: 1.394

angle: value (degrees)
C1-C2-C3: 127.3
C2-C3-C4: 110.7
C2-C3-C14: 114.6
C4-C3-C14: 110.1
C3-C4-C5: 111.7
C4-C5-C6: 110.7
C5-C6-C7: 110.9
C6-C7-C8: 112.3
C6-C7-C14: 110.2
C8-C7-C14: 111.3
C7-C8-C9: 121.3
C7-C8-C13: 120.5
C9-C8-C13: 118.2
C8-C9-C10: 120.9

### C=C[C@@H]1CCC[C@H](c2ccccc2)C1

bond: length (Å)
C1=C2: 1.332
C2-C3: 1.496
C3-C4: 1.531
C4-C5: 1.524
C5-C6: 1.524
C6-C7: 1.531
C7-C8: 1.508
C8:C9: 1.394
C9:C10: 1.392
C10:C11: 1.389
C11:C12: 1.391
C12:C13: 1.389
C7-C14: 1.531
C14-C3: 1.531
C13:C8: 1.397

angle: value (degrees)
C1-C2-C3: 124.8
C2-C3-C4: 111.1
C2-C3-C14: 110.9
C4-C3-C14: 110.0
C3-C4-C5: 111.5
C4-C5-C6: 111.3
C5-C6-C7: 111.2
C6-C7-C8: 112.1
C6-C7-C14: 110.2
C8-C7-C14: 111.9
C7-C8-C9: 120.6
C7-C8-C13: 121.1
C9-C8-C13: 118.3
C8-C9-C10: 121.1

### CC(=O)[C@@H]1CCC[C@@H](Br)C1

bond: length (Å)
C1-C2: 1.507
C2=O3: 1.212
C2-C4: 1.517
C4-C5: 1.537
C5-C6: 1.525
C6-C7: 1.523
C7-C8: 1.519
C8-Br9: 1.972
C8-C10: 1.517
C10-C4: 1.523

angle: value (degrees)
C1-C2-O3: 121.8
C1-C2-C4: 116.6
O3-C2-C4: 121.6
C2-C4-C5: 109.1
C2-C4-C10: 111.2
C5-C4-C10: 110.3
C4-C5-C6: 111.0
C5-C6-C7: 111.2
C6-C7-C8: 112.4
C7-C8-Br9: 109.8
C7-C8-C10: 112.3
Br9-C8-C10: 110.0
C8-C10-C4: 112.5